**Geometry, computed (gas phase, Å, at the energy minimum)**

20
C7H7NO5
O 1.6847 1.9942 -1.3978
O 1.1509 -0.4814 3.4999
H -1.7751 0.8356 -0.1444
N -2.3746 -2.0865 1.0985
C -0.4835 1.0579 -1.8597
H -1.1832 1.7142 -2.3772
O 0.0825 0.2774 1.6993
H -0.6185 0.0596 -2.2718
H -0.0593 -2.6692 3.1867
C -0.0242 -2.1324 2.2426
C 0.1028 0.0622 0.3422
O 0.7145 -0.8373 -0.1570
C 0.4922 -0.7340 2.5446
C -1.3381 -2.1323 1.6071
C 0.9098 1.5205 -2.1864
C -0.7348 1.0795 -0.3674
H 0.6893 -2.6223 1.5823
H 2.0957 1.6808 -3.6168
O 1.1949 1.3577 -3.4900
H -0.5260 2.0557 0.0654
SMILES: N#CCC(=O)OC(=O)CCC(=O)O